# Reaction enthalpies from bond strengths, calculated (isolated molecules, 298.15 K, bond dissociation enthalpies in kcal/mol, ±0.5 kcal/mol)

CC(=O)Oc1cc(F)no1 + [H][H] → CC(=O)Oc1ccno1 + F: ΔH -21.2 kcal/mol
  broken: C-F in CC(=O)Oc1cc(F)no1 127.4, H-H in [H][H] 104.1
  formed: C-H in CC(=O)Oc1ccno1 116.4, F-H in F 136.3